# Conformers, computed (isolated molecules, atoms numbered as in the SMILES, hydrogens last, ±0.1 kcal/mol)

## O=C[C@]1(F)CC[C@H](Cl)[C@H]1NC(=O)Nc1ccccn1

| conformer | shape | relative energy (kcal/mol) |
| --- | --- | --- |
| 1 | O1-C2-C3-F4 172°; C7-C9-N10-C11 176°; C9-N10-C11-O12 -1°; N10-C11-N13-C14 -3°; C11-N13-C14-C15 -178°; hydrogen bond N10-H···N19 1.91 Å | 0.00 |
| 2 | O1-C2-C3-F4 162°; C7-C9-N10-C11 -116°; C9-N10-C11-O12 -5°; N10-C11-N13-C14 -2°; C11-N13-C14-C15 -179°; hydrogen bond N10-H···N19 1.91 Å | 1.38 |
| 3 | O1-C2-C3-F4 -162°; C7-C9-N10-C11 46°; C9-N10-C11-O12 -7°; N10-C11-N13-C14 -5°; C11-N13-C14-C15 -177°; hydrogen bond N10-H···N19 1.89 Å | 3.03 |
| 4 | O1-C2-C3-F4 170°; C7-C9-N10-C11 -178°; C9-N10-C11-O12 7°; N10-C11-N13-C14 180°; C11-N13-C14-C15 -2° | 3.23 |

## O=C[C@]1(F)CC[C@H](Cl)[C@@H]1NC(=O)Nc1ccccn1

| conformer | shape | relative energy (kcal/mol) |
| --- | --- | --- |
| 1 | O1-C2-C3-F4 147°; C7-C9-N10-C11 166°; C9-N10-C11-O12 9°; N10-C11-N13-C14 7°; C11-N13-C14-C15 177°; hydrogen bond N10-H···N19 1.90 Å | 0.00 |
| 2 | O1-C2-C3-F4 174°; C7-C9-N10-C11 174°; C9-N10-C11-O12 -3°; N10-C11-N13-C14 -6°; C11-N13-C14-C15 -177°; hydrogen bond N10-H···N19 1.92 Å | 0.22 |
| 3 | O1-C2-C3-F4 178°; C7-C9-N10-C11 175°; C9-N10-C11-O12 -4°; N10-C11-N13-C14 -178°; C11-N13-C14-C15 4° | 2.19 |
| 4 | O1-C2-C3-F4 6°; C7-C9-N10-C11 161°; C9-N10-C11-O12 13°; N10-C11-N13-C14 7°; C11-N13-C14-C15 176°; hydrogen bond N10-H···N19 1.90 Å | 2.81 |
| 5 | O1-C2-C3-F4 136°; C7-C9-N10-C11 112°; C9-N10-C11-O12 5°; N10-C11-N13-C14 4°; C11-N13-C14-C15 179°; hydrogen bond N10-H···N19 1.89 Å | 3.86 |

## O=C[C@]1(F)CCN[C@@H]1Oc1cnoc1

| conformer | shape | relative energy (kcal/mol) |
| --- | --- | --- |
| 1 | O1-C2-C3-F4 166°; N7-C8-O9-C10 167°; C8-O9-C10-C11 -178° | 0.00 |
| 2 | O1-C2-C3-F4 161°; N7-C8-O9-C10 72°; C8-O9-C10-C11 157° | 0.64 |
| 3 | O1-C2-C3-F4 165°; N7-C8-O9-C10 165°; C8-O9-C10-C11 179° | 0.79 |
| 4 | O1-C2-C3-F4 -6°; N7-C8-O9-C10 72°; C8-O9-C10-C11 -21° | 0.98 |
| 5 | O1-C2-C3-F4 162°; N7-C8-O9-C10 78°; C8-O9-C10-C11 -33° | 1.56 |